Calculated positions (Å), relaxed molecules. Atoms in the order of the SMILES, hydrogens last

**CO/C(C)=N/CN**

Double bond: C3=N5

atom	x (Å)	y (Å)	z (Å)
C1	2.537	0.006	0.132
O2	1.605	1.083	0.078
C3	0.307	0.720	0.014
C4	-0.597	1.913	-0.031
N5	-0.029	-0.503	0.000
C6	-1.454	-0.809	-0.065
N7	-1.732	-2.226	-0.098
H8	3.515	0.473	0.177
H9	2.446	-0.622	-0.752
H10	2.360	-0.607	1.013
H11	-1.201	1.893	-0.937
H12	-1.280	1.899	0.818
H13	-0.016	2.828	-0.007
H14	-1.898	-0.361	-0.957
H15	-1.968	-0.388	0.803
H16	-1.275	-2.636	-0.901
H17	-1.318	-2.665	0.713

**CC(=O)C[C@H]1OCOO1**

Double bond: C2=O3

atom	x (Å)	y (Å)	z (Å)
C1	2.689	-0.808	-0.319
C2	1.611	0.209	-0.566
O3	1.855	1.378	-0.771
C4	0.184	-0.305	-0.570
C5	-0.809	0.772	-0.204
O6	-2.133	0.316	-0.426
C7	-2.701	0.201	0.858
O8	-1.611	0.056	1.730
O9	-0.754	1.098	1.177
H10	2.562	-1.660	-0.987
H11	2.597	-1.182	0.701
H12	3.666	-0.358	-0.461
H13	-0.039	-0.667	-1.576
H14	0.067	-1.149	0.110
H15	-0.619	1.705	-0.729
H16	-3.271	1.098	1.104
H17	-3.297	-0.705	0.928

**COC/C(O)=C/OC(F)(F)F**

Double bond: C4=C6

atom	x (Å)	y (Å)	z (Å)
C1	1.951	-2.190	-1.176
O2	1.185	-1.113	-0.684
C3	-0.075	-1.542	-0.244
C4	-0.845	-0.376	0.273
O5	-2.082	-0.729	0.713
C6	-0.379	0.867	0.300
O7	-1.233	1.847	0.818
C8	-0.737	3.094	0.849
F9	-0.421	3.543	-0.365
F10	-1.658	3.886	1.366
F11	0.365	3.181	1.594
H12	1.456	-2.665	-2.027
H13	2.116	-2.941	-0.399
H14	2.906	-1.786	-1.496
H15	-0.639	-2.008	-1.062
H16	0.020	-2.287	0.554
H17	-2.527	0.059	1.035
H18	0.595	1.159	-0.048